Reaction energies, computed (gas phase, 298.15 K, machine-learned potential, ±0.5 kcal/mol)

reaction: ΔH (kcal/mol)
C=C(C)NC(=O)O + Br (hydrogen bromide) ⇌ CC(CBr)NC(=O)O: -14.8
C=C(C)NC(=O)O + [H][H] (hydrogen) ⇌ CC(C)NC(=O)O: -27.9
C=C(C)NC(=O)O + CO (methanol) ⇌ C=C(C)NC(=O)OC + O (water): -4.4
C=C(C)NC(=O)O + C (methane) ⇌ C=CNC(=O)O + CC (ethane): 4.9
C=C(C)NC(=O)O + O (water) ⇌ CC(CO)NC(=O)O: -6.9
C=C(C)NC(=O)O + ClCl (chlorine) ⇌ C=C(CCl)NC(=O)O + Cl (hydrogen chloride): -27.1
C=C(C)NC(=O)O + O (water) ⇌ C=C(C)N + O=C(O)O: 5.1
C=C(C)NC(=O)O + O (water) ⇌ CC(C)(O)NC(=O)O: -16.4